**Calculated enthalpies of isomers (gas phase, 298.15 K)**

C7H17N3 (±0.2 kcal/mol)

| isomer | relative enthalpy (kcal/mol) |
| --- | --- |
| CNC[C@@H]1[C@@H](N)CN[C@@H]1C | 1.4 |
| CNC[C@@H]1[C@H](C)NC[C@@H]1N | 0.3 |
| CNC[C@@H]1[C@H](N)CN[C@H]1C | 0.3 |
| CNC[C@H]1[C@H](C)NC[C@@H]1N | 0.0 |

C7H9NOS (±0.5 kcal/mol)

| isomer | relative enthalpy (kcal/mol) |
| --- | --- |
| C#C[C@@H]1CCN(S)C(=O)C1 | 39.9 |
| C#CN1C[C@@H](SC)CC1=O | 38.7 |
| C#C[C@@H]1CC(=O)N(SC)C1 | 38.0 |
| C#CN1CC[C@@H](S)CC1=O | 36.8 |
| N#C[C@@H]1C[C@@H](S)CCC1=O | 1.6 |
| N#C[C@@H]1CCC(=O)[C@@H](S)C1 | 0.0 |

C8H7N3O2S2 (±0.7 kcal/mol)

| isomer | relative enthalpy (kcal/mol) |
| --- | --- |
| O=S(=O)(Nc1ccncc1)c1ccns1 | 9.8 |
| O=S(=O)(Nc1cccnc1)c1ccsn1 | 9.0 |
| O=S(=O)(Nc1cccnc1)c1nccs1 | 8.4 |
| O=S(=O)(Nc1ccccc1)c1ncns1 | 3.9 |
| O=S(=O)(Nc1cnsn1)c1ccccc1 | 0.0 |

C12H15NO (±0.6 kcal/mol)

| isomer | relative enthalpy (kcal/mol) |
| --- | --- |
| OCC/N=C/C=C/Cc1ccccc1 | 29.9 |
| Cc1ccc(/C=C/[C@@H](C=O)CN)cc1 | 20.6 |
| CC[C@@H](C=O)/C=C/c1ccc(N)cc1 | 16.5 |
| CC(=O)NC/C=C/Cc1ccccc1 | 6.1 |
| CC(=O)NC/C=C/c1ccc(C)cc1 | 1.5 |
| CC(=O)N/C=C\CCc1ccccc1 | 0.0 |

C12H16N2O4 (±0.3 kcal/mol)

| isomer | relative enthalpy (kcal/mol) |
| --- | --- |
| COc1cc(COCN)cc(/C(=N/O)C(C)=O)c1 | 1.9 |
| COc1cc(COCN)cc(/C(=N\O)C(C)=O)c1 | 0.0 |

C12H21N5 (±0.3 kcal/mol)

| isomer | relative enthalpy (kcal/mol) |
| --- | --- |
| CN[C@@H]1CCCC[C@@]1(N)/C=C\c1cnn(C)n1 | 4.6 |
| CN[C@@H]1CCCC[C@]1(N)/C=C/c1cnn(C)n1 | 3.3 |
| CN[C@@H]1CCCC[C@@]1(N)/C=C/c1cnn(C)n1 | 0.0 |